Computed bonds broken and formed (isolated molecules, 298.15 K, bond dissociation enthalpies in kcal/mol, ±0.6 kcal/mol)

O=C(O)c1cnccc1C1CC1 + CCl → C + O=C(O)c1cnc(Cl)cc1C1CC1
Broken: H-C in O=C(O)c1cnccc1C1CC1 107.5, C-Cl in CCl 83.6
Formed: H-C in C 104.7, C-Cl in O=C(O)c1cnc(Cl)cc1C1CC1 93.2
ΔH = 191.1 - 197.9 = -6.8 kcal/mol

O=C(C=CCC(F)(F)F)CBr + CCl → CC(F)(F)F + O=C(C=CCCl)CBr
Broken: C-C in O=C(C=CCC(F)(F)F)CBr 82.0, C-Cl in CCl 83.6
Formed: C-C in CC(F)(F)F 102.9, C-Cl in O=C(C=CCCl)CBr 65.1
ΔH = 165.6 - 168.0 = -2.4 kcal/mol